# Calculated geometry (gas phase, Å, at the energy minimum)

## C1C[C@H]2C[C@@H]3CC[C@H]3N[C@H]2CN1, C10H18N2

30
C1C[C@H]2C[C@@H]3CC[C@H]3N[C@H]2CN1
H 1.296 2.906 1.950
C -2.079 -0.994 -2.050
H -0.037 -0.887 3.002
H 1.665 -0.577 2.663
H 2.012 -0.463 -1.790
H 0.681 1.413 3.645
C -1.084 -0.710 0.530
H -2.247 -2.058 -1.881
C 0.451 1.172 2.608
C -0.867 -0.761 -3.002
C 0.425 -0.698 0.902
H -1.252 0.710 -1.073
N 1.356 1.919 1.743
H 0.170 -1.900 -1.517
H 0.797 -1.716 0.760
C 0.007 -0.833 -1.734
H 1.708 2.298 -0.282
C 1.050 1.689 0.335
H -0.687 -1.477 -3.800
C 0.646 -0.317 2.369
H -1.484 -1.704 0.744
C 1.297 0.220 0.008
H 0.014 1.956 0.081
N 1.169 -0.022 -1.453
H -0.878 0.252 -3.401
H -0.601 1.442 2.432
C -1.199 -0.373 -0.941
H -3.021 -0.510 -2.291
H -1.643 -0.004 1.148
H 2.334 0.026 0.293

Rotational constants (GHz): 1.991, 0.672, 0.595

## C1C[C@H]2C[C@H]3CC[C@H]3S[C@@H]2C1, C10H16S

27
C1C[C@H]2C[C@H]3CC[C@H]3S[C@@H]2C1
C -1.901 -0.192 -2.359
H -2.259 1.133 -0.646
H 2.545 1.161 1.432
S 0.706 1.956 -0.551
H -0.474 0.907 1.250
C -0.452 -0.396 -1.848
H -2.640 -0.921 -2.030
C 0.814 -1.359 1.748
H -0.362 -2.199 -0.686
H 1.092 -0.277 3.626
H -0.048 1.545 -2.715
C -1.906 1.196 -1.675
H 1.365 1.833 2.551
C -0.423 -1.123 -0.504
C 0.525 0.798 0.815
C -0.367 1.151 -1.751
H 2.597 -0.703 2.840
H 1.662 -0.730 -0.136
H 0.262 -0.848 -2.536
C 1.577 -0.367 2.656
H -1.365 -0.954 0.030
C 0.705 -0.656 0.394
C 1.577 0.985 1.903
H -2.406 2.022 -2.175
H -0.191 -1.534 2.138
H 1.305 -2.329 1.673
H -1.940 -0.099 -3.443

Rotational constants (GHz): 1.811, 0.766, 0.596

## C1C[C@H]2C[C@H]3CC[C@@H]3S[C@H]2C1, C10H16S

27
C1C[C@H]2C[C@H]3CC[C@@H]3S[C@H]2C1
H -0.328 -3.598 1.253
H 1.673 3.261 -0.906
C -0.405 -2.531 1.450
H 1.393 -0.294 0.557
C -1.300 -0.675 0.985
H -0.756 -0.076 1.720
H 2.467 0.759 -1.767
H 2.152 2.028 0.239
H -2.178 -1.831 2.718
H 0.279 -2.256 2.253
C -1.823 -1.934 1.696
C 0.397 0.202 -1.318
C 1.427 2.267 -0.539
H -1.117 1.644 -1.738
C 1.484 1.220 -1.670
C -0.303 -1.564 0.250
H -0.834 -2.024 -0.589
H -0.004 1.879 1.066
H -2.568 -2.450 1.092
S -2.223 0.418 -0.091
H 0.064 -0.356 -2.194
H 1.246 1.690 -2.625
C -0.731 1.149 -0.844
C 0.893 -0.810 -0.269
H 1.635 -1.461 -0.738
H -0.530 3.150 -0.014
C -0.011 2.194 0.024

Rotational constants (GHz): 1.715, 0.791, 0.637

## C1C[C@H]2C[C@H]3CC[C@@H]3S[C@@H]2C1, C10H16S

27
C1C[C@H]2C[C@H]3CC[C@@H]3S[C@@H]2C1
H 0.377 0.517 -1.578
C 1.235 -0.632 0.012
C -1.422 -2.908 0.603
H -1.400 2.351 -1.413
C 1.463 1.927 -0.378
H 0.473 -3.946 -0.124
C 0.116 -3.117 0.481
C -1.107 -1.404 0.654
H 2.145 -0.871 -0.544
H -0.108 -1.786 -1.181
C 0.468 3.096 -0.562
H 1.902 1.955 0.622
H 0.582 -3.153 1.466
H 2.284 1.955 -1.093
H 0.590 3.568 -1.536
H -0.835 -1.150 1.683
C 0.173 -1.697 -0.127
H -1.922 -3.177 -0.327
H -0.488 1.198 1.244
H -1.619 3.075 0.176
C -0.687 1.097 0.170
H 0.630 3.868 0.188
C 0.617 0.663 -0.518
C -0.943 2.475 -0.430
S -2.088 -0.047 -0.001
H -1.946 -3.347 1.448
H 1.514 -0.508 1.063

Rotational constants (GHz): 1.954, 0.723, 0.555

## C1C[C@H]2C[C@@H]3CC[C@H]3S[C@H]2CO1, C10H16OS

28
C1C[C@H]2C[C@@H]3CC[C@H]3S[C@H]2CO1
H 2.182 -2.559 0.279
H 0.300 -1.893 -1.152
C -0.162 -2.726 1.366
C 1.917 -1.745 0.969
H 2.046 -0.346 -0.636
C -0.865 1.259 -0.580
C -0.900 -1.651 0.585
H -0.075 0.194 -2.253
H -2.247 2.996 -1.056
H -1.218 -0.873 1.280
H -0.766 -3.106 2.187
H 0.341 4.098 -0.173
C 1.332 -0.599 0.154
H -1.641 -0.419 -1.727
H 0.087 -3.566 0.701
C 0.009 -1.065 -0.493
H 2.816 -1.428 1.494
C 0.452 1.843 -0.085
S 1.211 0.883 1.226
H -1.793 -2.082 0.126
H -1.488 1.073 0.298
O 1.026 -2.224 1.951
H -0.794 2.865 -2.077
C -1.207 2.679 -1.085
C -0.692 -0.011 -1.372
C -0.248 3.207 0.024
H -0.775 3.309 0.971
H 1.154 1.887 -0.924

Rotational constants (GHz): 1.666, 0.629, 0.527

## C1C[C@H]2C[C@H]3CC[C@@H]3S[C@H]2CS1, C10H16S2

28
C1C[C@H]2C[C@H]3CC[C@@H]3S[C@H]2CS1
H -1.423 1.779 -2.337
H 0.833 0.761 -0.947
H 0.292 -3.095 -0.331
C 0.581 0.079 1.122
C 0.734 -2.107 -0.216
H 2.175 -0.554 2.433
H 2.901 -0.119 -0.504
H 2.426 1.019 1.679
H -3.688 0.901 -0.441
C 2.941 -0.657 0.444
C -2.965 0.676 -1.224
H -1.227 -0.526 -1.536
C -1.147 1.177 -0.241
H -2.304 2.860 -1.230
S 2.480 -2.381 0.171
S -1.807 -1.384 0.609
C -1.946 1.845 -1.382
H 0.050 0.476 1.992
H 0.136 -1.898 1.816
H 0.659 -1.594 -1.175
C 2.066 0.002 1.499
H -1.626 1.468 0.699
C 0.009 -1.339 0.886
H -3.476 0.302 -2.107
C -1.780 -0.137 -0.678
H 3.981 -0.678 0.766
H 0.784 2.041 0.258
C 0.342 1.083 -0.025

Rotational constants (GHz): 1.391, 0.501, 0.433